# Calculated bonds broken and formed (isolated molecules, 298.15 K, bond dissociation enthalpies in kcal/mol, ±0.6 kcal/mol)

CS(=O)(=O)c1cccc(-c2ccccc2)c1 + S -> Sc1ccccc1 + CS(=O)(=O)c1ccccc1
Broken: C-C in CS(=O)(=O)c1cccc(-c2ccccc2)c1 118.7, S-H in S 90.9
Formed: C-S in Sc1ccccc1 87.6, C-H in CS(=O)(=O)c1ccccc1 113.2
ΔH = 209.6 - 200.8 = 8.8 kcal/mol